Computed enthalpies of isomers of C6H9FO2 (isolated molecules, 298.15 K, machine-learned potential, ±0.19 kcal/mol)

{"isomer": "CC[C@@H]1C[C@H](F)C(=O)O1", "enthalpy_above_the_lowest_of_these_kcal_per_mol": 0.0}
{"isomer": "CC[C@@H]1C[C@@H](F)C(=O)O1", "enthalpy_above_the_lowest_of_these_kcal_per_mol": 0.0}